## Bond dissociation enthalpies of CSC1CCC(=O)C(C(N)=O)C1, calculated (isolated molecules, 298.15 K, machine-learned potential, ±2 kJ/mol)

| bond | radicals formed | bond dissociation enthalpy (kJ/mol) |
| --- | --- | --- |
| C-S | methyl radical, [CH3] + NC(=O)C1CC([S])CCC1=O | 313 |
| C-S | C[S] + NC(=O)C1C[CH]CCC1=O | 307 |
| C-C | CSC1C[CH]C(=O)CC1 + N[C]=O | 337 |
| C-N | CSC1CCC(=O)C([C]=O)C1 + amino radical, [NH2] | 430 |
| C-H | [CH2]SC1CCC(=O)C(C(N)=O)C1 + hydrogen atom, [H] | 393 |
| C-H | CS[C]1CCC(=O)C(C(N)=O)C1 + hydrogen atom, [H] | 387 |
| C-H | CSC1[CH]CC(=O)C(C(N)=O)C1 + hydrogen atom, [H] | 410 |
| C-H | CSC1C[CH]C(=O)C(C(N)=O)C1 + hydrogen atom, [H] | 375 |
| C-H | CSC1CCC(=O)[C](C(N)=O)C1 + hydrogen atom, [H] | 365 |
| N-H | CSC1CCC(=O)C(C([NH])=O)C1 + hydrogen atom, [H] | 477 |
| C-H | CSC1[CH]C(C(N)=O)C(=O)CC1 + hydrogen atom, [H] | 410 |